**Reaction energies, computed (gas phase, 298.15 K, machine-learned potential, ±2 kJ/mol)**

reaction	type	reaction enthalpy (kJ/mol)	Gibbs energy of reaction (kJ/mol)
CSCN(C)C=CN + ClCl ⇌ CSCN(C=CN)CCl + Cl	chlorination of a saturated carbon	-129.3	-127.6
CSCN(C)C=CN + Cl ⇌ CSCN(C)C(Cl)CN	addition of hydrogen chloride to the C=C bond	-49.7	-6.4
CSCN(C)C=CN + C=CC=C ⇌ CSCN(C)C1CC=CCC1N	Diels-Alder reaction with 1,3-butadiene	-141.1	-78.7
CSCN(C)C=CN + [H][H] ⇌ CSCN(C)CCN	hydrogenation of the C=C bond	-91.6	-54.4
C#CC=CN=[N+]=[N-] + C=CC=C ⇌ C#CC1CC=CCC1N=[N+]=[N-]	Diels-Alder reaction with 1,3-butadiene	-150.1	-87.6
C#CC=CN=[N+]=[N-] + O ⇌ C#CCC(O)N=[N+]=[N-]	addition of water to the C=C bond	-43.6	4.0
C#CC=CN=[N+]=[N-] + Br ⇌ C#CCC(Br)N=[N+]=[N-]	addition of hydrogen bromide to the C=C bond	-46.7	-1.8
C#CC=CN=[N+]=[N-] + Br ⇌ C#CC(Br)CN=[N+]=[N-]	addition of hydrogen bromide to the C=C bond	-36.4	8.2
C#CCC=CN=[N+]=[N-] + BrBr ⇌ C#CCC(Br)C(Br)N=[N+]=[N-]	addition of bromine to the C=C bond	-103.2	-53.5
C#CCC=CN=[N+]=[N-] + ClCl ⇌ C#CC(Cl)C=CN=[N+]=[N-] + Cl	chlorination of a saturated carbon	-106.8	-104.5
C#CCC=CN=[N+]=[N-] + [H][H] ⇌ C#CCCCN=[N+]=[N-]	hydrogenation of the C=C bond	-114.3	-77.5
C#CCC=CN=[N+]=[N-] + [H][H] ⇌ C=CCC=CN=[N+]=[N-]	hydrogenation of the C#C bond to C=C	-169.9	-133.3
C=C(C)C=CN=[N+]=[N-] + O ⇌ CC(C=CN=[N+]=[N-])CO	addition of water to the C=C bond	-10.4	35.3
C=C(C)C=CN=[N+]=[N-] + [H][H] ⇌ C=C(C)CCN=[N+]=[N-]	hydrogenation of the C=C bond	-93.2	-57.3
C=C(C)C=CN=[N+]=[N-] + C=CC=C ⇌ C=C(C)C1CC=CCC1N=[N+]=[N-]	Diels-Alder reaction with 1,3-butadiene	-145.3	-83.3
C=C(C)C=CN=[N+]=[N-] + O ⇌ CC(C)(O)C=CN=[N+]=[N-]	addition of water to the C=C bond	-34.9	12.3
C=CC=CN=[N+]=[N-] + [H][H] ⇌ CCC=CN=[N+]=[N-]	hydrogenation of the C=C bond	-109.6	-74.9
C=CC=CN=[N+]=[N-] + Br ⇌ CC(Br)C=CN=[N+]=[N-]	addition of hydrogen bromide to the C=C bond	-62.3	-17.8
C=CC=CN=[N+]=[N-] + C ⇌ C=CC + C=CN=[N+]=[N-]	exchange of groups with methane	35.4	27.2
C=CC=CN=[N+]=[N-] + [H][H] ⇌ C=CC=CN + N#N	reduction of the azide with hydrogen	-329.4	-336.5
C=CCC=CN=[N+]=[N-] + [H][H] ⇌ CCCC=CN=[N+]=[N-]	hydrogenation of the C=C bond	-127.6	-90.7
C=CCC=CN=[N+]=[N-] + Br ⇌ CC(Br)CC=CN=[N+]=[N-]	addition of hydrogen bromide to the C=C bond	-84.2	-37.2
C=CCC=CN=[N+]=[N-] + BrBr ⇌ [N-]=[N+]=NC=CCC(Br)CBr	addition of bromine to the C=C bond	-127.2	-76.4
C=CCC=CN=[N+]=[N-] + C ⇌ C=CC + CC=CN=[N+]=[N-]	exchange of groups with methane	7.5	-1.2
CC#CC=CN=[N+]=[N-] + BrBr ⇌ CC#CC(Br)C(Br)N=[N+]=[N-]	addition of bromine to the C=C bond	-82.5	-33.8
CC#CC=CN=[N+]=[N-] + [H][H] ⇌ CC=CC=CN=[N+]=[N-]	hydrogenation of the C#C bond to C=C	-171.1	-130.1
CC#CC=CN=[N+]=[N-] + C ⇌ C=CN=[N+]=[N-] + CC#CC	exchange of groups with methane	26.1	22.6
CC#CC=CN=[N+]=[N-] + [H][H] ⇌ CC#CC=CN + N#N	reduction of the azide with hydrogen	-341.6	-348.4
CC(=O)NC=CN=[N+]=[N-] + O ⇌ CC(=O)NCC(O)N=[N+]=[N-]	addition of water to the C=C bond	-47.9	2.1
CC(=O)NC=CN=[N+]=[N-] + ClCl ⇌ [N-]=[N+]=NC=CNC(=O)CCl + Cl	chlorination of a saturated carbon	-110.0	-106.0
CC(=O)NC=CN=[N+]=[N-] + O ⇌ CC(=O)NC(O)CN=[N+]=[N-]	addition of water to the C=C bond	-38.1	11.9
CC(=O)NC=CN=[N+]=[N-] + C#C ⇌ CC(=O)NC=Cn1ccnn1	addition of acetylene to the azide	-279.9	-224.5